Computed conformers (isolated molecules, atoms numbered as in the SMILES, hydrogens last, machine-learned potential, ±0.1 kcal/mol)

**C1CC[C@H]2OCNC[C@H]2NC1**

conformer,shape,ΔE (kcal/mol)
1,C3 on C4 equatorial; N10 on C9 axial,0.00
2,C3 on C4 axial; N10 on C9 equatorial,1.53
3,differs in other angles,3.24
4,C3 on C4 equatorial; N10 on C9 axial,4.99
5,C3 on C4 axial; N10 on C9 equatorial,8.07

**C=C[C@H](CC#N)N/C=C/COC**

conformer,shape,ΔE (kcal/mol)
1,C1-C2-C3-C4 -112°; C2-C3-C4-C5 -61°; C2-C3-N7-C8 -171°; C3-N7-C8-C9 17°; C8-C9-C10-O11 117°,0.00
2,C1-C2-C3-C4 -113°; C2-C3-C4-C5 -61°; C2-C3-N7-C8 -169°; C3-N7-C8-C9 15°; C8-C9-C10-O11 -114°,0.21
3,C1-C2-C3-C4 -113°; C2-C3-C4-C5 -61°; C2-C3-N7-C8 -170°; C3-N7-C8-C9 14°; C8-C9-C10-O11 -114°,0.65
4,C1-C2-C3-C4 1°; C2-C3-C4-C5 70°; C2-C3-N7-C8 -167°; C3-N7-C8-C9 15°; C8-C9-C10-O11 114°,0.69
5,C1-C2-C3-C4 -6°; C2-C3-C4-C5 -68°; C2-C3-N7-C8 -71°; C3-N7-C8-C9 -16°; C8-C9-C10-O11 -116°,1.06

**Br[C@H]1C[C@H]2CC[C@H]2CNN1**

conformer,shape,ΔE (kcal/mol)
1,differs in other angles,0.00
2,differs in other angles,1.67
3,differs in other angles,2.71
4,differs in other angles,2.78
5,differs in other angles,2.86

**Br[C@H]1C[C@H]2CC[C@@H]2CNN1**

conformer,shape,ΔE (kcal/mol)
1,differs in other angles,0.00
2,differs in other angles,3.51
3,differs in other angles,4.88

**Br[C@H]1C[C@@H]2CC[C@H]2CNN1**

conformer,shape,ΔE (kcal/mol)
1,differs in other angles,0.00
2,differs in other angles,1.01
3,differs in other angles,2.16
4,differs in other angles,2.90
5,differs in other angles,3.30

**Sc1cocc1C1CC1**

conformer,shape,ΔE (kcal/mol)
1,H10-S1-C2-C3 124°; C5-C6-C7-C8 -21°,0.00
2,H10-S1-C2-C3 103°; C5-C6-C7-C8 -145°,1.19
3,H10-S1-C2-C3 -10°; C5-C6-C7-C8 -30°,1.33
4,H10-S1-C2-C3 0°; C5-C6-C7-C8 -144°,2.47